One bond to hydrogen stretched or pressed: computed positions (Å) and forces (kJ/mol/Å, ±0.9); atoms in the order of the SMILES, hydrogens last

| molecule | bond | relaxed length (Å) | length (Å) | force on H, away from its neighbour (kJ/mol/Å) | energy above the relaxed shape (kJ/mol) |
| --- | --- | --- | --- | --- | --- |
| Nc1ccc([C@H]2C[C@H]2c2ccc(Cl)cc2)cc1 | C10–H26 | 1.082 | 0.996 | 375.7 | 15.0 |
| C=CC[C@H]1C[C@H]1/C=C\CC#N | C5–H18 | 1.082 | 1.406 | -449.5 | 98.6 |

## Nc1ccc([C@H]2C[C@H]2c2ccc(Cl)cc2)cc1

{"atoms": ["N", "C", "C", "C", "C", "C", "C", "C", "C", "C", "C", "C", "Cl", "C", "C", "C", "C", "H", "H", "H", "H", "H", "H", "H", "H", "H", "H", "H", "H", "H", "H"],
 "positions": [[2.203, -1.06, -3.705], [1.157, -0.693, -2.851], [0.933, -1.387, -1.66], [-0.14, -1.063, -0.842], [-1.025, -0.037, -1.176], [-2.16, 0.383, -0.316], [-2.738, -0.494, 0.762], [-1.968, 0.731, 1.155], [-0.626, 0.613, 1.787], [-0.38, -0.316, 2.795], [0.877, -0.431, 3.38], [1.899, 0.4, 2.943], [3.474, 0.257, 3.652], [1.683, 1.339, 1.944], [0.421, 1.439, 1.373], [-0.795, 0.646, -2.372], [0.273, 0.327, -3.2], [2.516, -0.319, -4.308], [2.981, -1.492, -3.233], [1.603, -2.187, -1.375], [-0.271, -1.618, 0.076], [-2.875, 1.014, -0.829], [-3.809, -0.497, 0.891], [-2.259, -1.449, 0.922], [-2.556, 1.573, 1.497], [-1.117, -0.912, 3.101], [1.065, -1.153, 4.16], [2.495, 1.971, 1.614], [0.25, 2.151, 0.576], [-1.465, 1.445, -2.661], [0.419, 0.87, -4.125]],
 "forces": [[-0.5, -1.3, 2.5], [-0.4, -0.1, 0.0], [1.1, 1.2, -3.3], [-0.4, -2.2, 3.2], [-1.4, 3.8, -4.0], [-1.4, -0.7, 2.0], [1.8, -0.5, -0.9], [-2.8, 0.7, 0.1], [11.8, 6.2, -1.3], [265.7, 214.8, -110.0], [6.6, 10.2, -7.4], [-2.0, -4.8, 3.6], [0.5, 0.6, 0.0], [0.6, 3.3, -1.5], [-2.9, -1.4, -0.1], [0.1, -3.0, 3.5], [2.3, -1.0, -1.4], [0.7, 1.4, -0.9], [-1.4, 0.5, -1.0], [-0.3, -0.4, 0.2], [0.1, 0.0, -0.4], [1.4, -0.5, 0.3], [-0.3, 0.1, 0.2], [-0.8, 0.2, 0.0], [1.0, -0.9, -0.4], [-278.0, -225.0, 115.0], [-0.2, -1.7, 1.5], [-1.4, -0.9, 0.6], [0.7, 0.3, -0.4], [-0.9, 1.4, -0.4], [0.1, -0.4, 0.5]]}

## C=CC[C@H]1C[C@H]1/C=C\CC#N

{"atoms": ["C", "C", "C", "C", "C", "C", "C", "C", "C", "C", "N", "H", "H", "H", "H", "H", "H", "H", "H", "H", "H", "H", "H", "H"],
 "positions": [[1.37, -2.395, -1.834], [1.045, -1.458, -0.946], [0.607, -1.744, 0.459], [-0.796, -1.248, 0.718], [-1.235, -0.829, 2.085], [-1.053, 0.221, 1.015], [0.079, 1.163, 1.118], [0.293, 2.233, 0.347], [-0.582, 2.656, -0.802], [0.138, 2.527, -2.074], [0.727, 2.413, -3.063], [1.67, -2.136, -2.839], [1.348, -3.445, -1.574], [1.074, -0.413, -1.237], [1.294, -1.269, 1.163], [0.653, -2.819, 0.648], [-1.551, -1.713, 0.099], [-0.253, -0.868, 3.09], [-2.238, -1.062, 2.406], [-1.963, 0.617, 0.589], [0.808, 0.959, 1.894], [1.169, 2.842, 0.523], [-0.888, 3.697, -0.696], [-1.483, 2.052, -0.863]],
 "forces": [[1.3, 2.8, -4.1], [-1.6, 1.9, 0.8], [3.6, -0.8, -4.3], [12.0, -1.9, 18.4], [287.1, -8.4, 255.7], [16.6, -0.7, 19.8], [6.0, 4.0, -1.5], [-2.5, -0.7, -0.4], [4.8, 1.4, -0.6], [2.8, -0.7, -6.0], [-3.6, 0.5, 5.7], [-0.5, -0.8, 2.0], [-0.4, -2.4, 0.7], [0.6, -1.6, -0.4], [-3.0, 0.9, 0.6], [-1.4, 1.1, 0.1], [-1.7, -4.5, 1.7], [-318.9, 13.5, -316.6], [10.1, -3.5, 25.9], [-3.9, 1.9, 4.2], [-4.4, -1.2, -1.7], [0.0, 0.3, 0.1], [-0.3, 0.6, 0.3], [-2.7, -1.4, -0.3]]}